Reaction thermochemistry, computed (gas phase, 298.15 K, ±0.8 kcal/mol)

reaction	heat of reaction (kcal/mol)	Gibbs energy of reaction (kcal/mol)
FC(F)(F)OCc1ccccc1 + ClCl (chlorine) → FC(F)(F)OCc1ccc(Cl)cc1 + Cl (hydrogen chloride)	-29.1	-28.4
FC(F)(F)OCc1ccccc1 + ClCl (chlorine) → FC(F)(F)OC(Cl)c1ccccc1 + Cl (hydrogen chloride)	-27.7	-27.0
FC(F)(F)OCc1ccccc1 + C (methane) → COC(F)(F)F + Cc1ccccc1 (toluene)	3.4	0.3
FC(F)(F)OCc1ccccc1 + O[N+](=O)[O-] (nitric acid) → O=[N+]([O-])c1ccccc1COC(F)(F)F + O (water)	-28.1	-26.1
FC(F)(F)OCc1ccccc1 + O[N+](=O)[O-] (nitric acid) → O=[N+]([O-])c1ccc(COC(F)(F)F)cc1 + O (water)	-29.6	-28.1
FC(F)(F)OCc1ccccc1 + ClCl (chlorine) → FC(F)(F)OCc1cccc(Cl)c1 + Cl (hydrogen chloride)	-28.9	-28.2
CC(C)CC(O)CCc1ccccc1 + ClCl (chlorine) → CC(C)CC(O)C(Cl)Cc1ccccc1 + Cl (hydrogen chloride)	-31.0	-29.8
CC(C)CC(O)CCc1ccccc1 → CC(C)CC(=O)CCc1ccccc1 + [H][H] (hydrogen)	12.6	3.8
CC(C)CC(O)CCc1ccccc1 + C (methane) → CC(C)CC(C)O + CCc1ccccc1 (ethylbenzene)	3.4	0.1
CC(C)CC(O)CCc1ccccc1 + ClCl (chlorine) → CC(C)(Cl)CC(O)CCc1ccccc1 + Cl (hydrogen chloride)	-33.3	-32.3
CC(C)CC(O)CCc1ccccc1 + ClCl (chlorine) → CC(C)CC(O)CCc1cccc(Cl)c1 + Cl (hydrogen chloride)	-29.5	-28.6
CC(C)CC(O)CCc1ccccc1 → CC(C)C=CCCc1ccccc1 + O (water)	9.9	-1.8
CC(C)CC(O)CCc1ccccc1 + ClCl (chlorine) → CC(C)CC(O)CCc1ccc(Cl)cc1 + Cl (hydrogen chloride)	-28.7	-28.7
CC(C)CC(O)CCc1ccccc1 → CC(C)CC=CCc1ccccc1 + O (water)	9.9	-1.9
CSc1cccc(OCC2CC2)c1 + ClCl (chlorine) → CSc1cc(Cl)cc(OCC2CC2)c1 + Cl (hydrogen chloride)	-29.5	-29.0
CSc1cccc(OCC2CC2)c1 + [H][H] (hydrogen) → CSc1cccc(OCC(C)C)c1	-38.3	-30.4
CSc1cccc(OCC2CC2)c1 + ClCl (chlorine) → CSc1cccc(OCC2(Cl)CC2)c1 + Cl (hydrogen chloride)	-28.0	-27.4
CSc1cccc(OCC2CC2)c1 + OO (hydrogen peroxide) → CS(=O)c1cccc(OCC2CC2)c1 + O (water)	-51.4	-50.0
CSc1cccc(OCC2CC2)c1 + O[N+](=O)[O-] (nitric acid) → CSc1ccc([N+](=O)[O-])c(OCC2CC2)c1 + O (water)	-25.5	-24.2
CSc1cccc(OCC2CC2)c1 + [H][H] (hydrogen) → CCCCOc1cccc(SC)c1	-35.4	-27.9
CSc1cccc(OCC2CC2)c1 + ClCl (chlorine) → CSc1cccc(OCC2CC2)c1Cl + Cl (hydrogen chloride)	-25.7	-25.1
CSc1cccc(OCC2CC2)c1 + ClCl (chlorine) → CSc1cccc(OC(Cl)C2CC2)c1 + Cl (hydrogen chloride)	-32.3	-31.2
CN=C(Cc1ccc(F)cc1)OC + [H][H] (hydrogen) → CNC(Cc1ccc(F)cc1)OC	-14.2	-5.2
CN=C(Cc1ccc(F)cc1)OC + ClCl (chlorine) → CN=C(Cc1ccc(F)cc1Cl)OC + Cl (hydrogen chloride)	-28.7	-27.9
CN=C(Cc1ccc(F)cc1)OC + O[N+](=O)[O-] (nitric acid) → CN=C(Cc1ccc(F)c([N+](=O)[O-])c1)OC + O (water)	-23.4	-21.7
CN=C(Cc1ccc(F)cc1)OC + O[N+](=O)[O-] (nitric acid) → CN=C(Cc1ccc(F)cc1[N+](=O)[O-])OC + O (water)	-27.5	-25.1
CN=C(Cc1ccc(F)cc1)OC + ClCl (chlorine) → CN=C(Cc1ccc(F)cc1)OCCl + Cl (hydrogen chloride)	-28.1	-27.4
CN=C(Cc1ccc(F)cc1)OC + ClCl (chlorine) → CN=C(Cc1ccc(F)c(Cl)c1)OC + Cl (hydrogen chloride)	-26.8	-26.0
CN=C(Cc1ccc(F)cc1)OC + ClCl (chlorine) → CN=C(OC)C(Cl)c1ccc(F)cc1 + Cl (hydrogen chloride)	-25.2	-24.2
CN=C(Cc1ccc(F)cc1)OC + C (methane) → CCc1ccc(F)cc1 + CN=COC	5.8	3.7
CC(C)(C)CNC(=O)C(N)C(F)(F)F + ClCl (chlorine) → CC(C)(CCl)CNC(=O)C(N)C(F)(F)F + Cl (hydrogen chloride)	-29.9	-28.8
CC(C)(C)CNC(=O)C(N)C(F)(F)F + ClCl (chlorine) → CC(C)(C)CNC(=O)C(N)(Cl)C(F)(F)F + Cl (hydrogen chloride)	-29.4	-28.3
CC(C)(C)CNC(=O)C(N)C(F)(F)F + C (methane) → CC(C)C (isobutane) + CCNC(=O)C(N)C(F)(F)F	6.0	3.5
CC(C)(C)CNC(=O)C(N)C(F)(F)F + C (methane) → CC(N)C(=O)NCC(C)(C)C + FC(F)F (fluoroform)	4.2	2.0
CC(C)(C)CNC(=O)C(N)C(F)(F)F + O (water) → CC(C)(C)CN + NC(C(=O)O)C(F)(F)F	10.4	8.1
C=CCS(=O)(=O)NCCN + Cl (hydrogen chloride) → NCCNS(=O)(=O)CCCCl	-14.4	-3.6
C=CCS(=O)(=O)NCCN + BrBr (bromine) → NCCNS(=O)(=O)CC(Br)CBr	-26.3	-14.2
C=CCS(=O)(=O)NCCN + C=CC=C (1,3-butadiene) → NCCNS(=O)(=O)CC1CC=CCC1	-38.9	-23.6
C=CCS(=O)(=O)NCCN + ClCl (chlorine) → C=CCS(=O)(=O)NC(Cl)CN + Cl (hydrogen chloride)	-31.7	-30.8
C=CCS(=O)(=O)NCCN + Br (hydrogen bromide) → CC(Br)CS(=O)(=O)NCCN	-17.2	-6.2
C=CCS(=O)(=O)NCCN + C (methane) → C=CC (propene) + CS(=O)(=O)NCCN	2.9	0.8
C=CCS(=O)(=O)NCCN + ClCl (chlorine) → C=CCS(=O)(=O)NCC(N)Cl + Cl (hydrogen chloride)	-35.1	-34.3
C=CCS(=O)(=O)NCCN + [H][H] (hydrogen) → CCCS(=O)(=O)NCCN	-30.4	-21.8